Calculated conformers (isolated molecules, atoms numbered as in the SMILES, hydrogens last, machine-learned potential, ±0.4 kJ/mol)

C#Cc1cc(CC)nc(C(=O)O)n1

| conformer | shape | energy above the lowest (kJ/mol) |
| --- | --- | --- |
| 1 | C4-C5-C6-C7 -111°; N8-C9-C10-O11 0°; C9-C10-O12-H21 0°; hydrogen bond O12-H···N13 1.97 Å | 0.0 |
| 2 | C4-C5-C6-C7 -103°; N8-C9-C10-O11 1°; C9-C10-O12-H21 -180° | 12.6 |
| 3 | C4-C5-C6-C7 -117°; N8-C9-C10-O11 179°; C9-C10-O12-H21 -180° | 13.4 |

C#Cc1cc(Cc2ccccc2)nc(C(C)C)n1

| conformer | shape | energy above the lowest (kJ/mol) |
| --- | --- | --- |
| 1 | C4-C5-C6-C7 1°; C5-C6-C7-C8 87°; N13-C14-C15-C16 -128° | 0.0 |
| 2 | C4-C5-C6-C7 2°; C5-C6-C7-C8 -91°; N13-C14-C15-C16 72° | 0.3 |
| 3 | C4-C5-C6-C7 -106°; C5-C6-C7-C8 -80°; N13-C14-C15-C16 60° | 0.9 |
| 4 | C4-C5-C6-C7 66°; C5-C6-C7-C8 65°; N13-C14-C15-C16 63° | 1.5 |
| 5 | C4-C5-C6-C7 65°; C5-C6-C7-C8 -114°; N13-C14-C15-C16 -117° | 1.8 |

C#Cc1cc(Cc2ccccc2)ncn1

| conformer | shape | energy above the lowest (kJ/mol) |
| --- | --- | --- |
| 1 | C4-C5-C6-C7 92°; C5-C6-C7-C8 71° | 0.0 |
| 2 | C4-C5-C6-C7 93°; C5-C6-C7-C8 70° | 0.0 |
| 3 | C4-C5-C6-C7 82°; C5-C6-C7-C8 71° | 0.1 |
| 4 | C4-C5-C6-C7 -68°; C5-C6-C7-C8 110° | 0.5 |
| 5 | C4-C5-C6-C7 -64°; C5-C6-C7-C8 114° | 0.6 |

C#Cc1cc(NC(C)=O)nc(F)n1

| conformer | shape | energy above the lowest (kJ/mol) |
| --- | --- | --- |
| 1 | C4-C5-N6-C7 0°; C5-N6-C7-C8 178° | 0.0 |
| 2 | C4-C5-N6-C7 -179°; C5-N6-C7-C8 -1° | 13.3 |
| 3 | C4-C5-N6-C7 0°; C5-N6-C7-C8 1° | 18.7 |

19
C#Cc1cc(NC(C)=O)nc(F)n1 conformer 1, 0.0 kJ/mol
C 4.4688 0.4786 -0.1430
C 3.3359 0.4173 -0.5493
C 1.9760 0.3355 -0.9926
C 0.9624 0.1057 -0.0707
C -0.3273 0.0363 -0.5952
N -1.4699 -0.1879 0.1515
C -1.5720 -0.3869 1.5151
C -2.9861 -0.5601 2.0049
O -0.6146 -0.3972 2.2561
N -0.5744 0.1825 -1.9004
C 0.4868 0.3966 -2.6482
F 0.2338 0.5398 -3.9364
N 1.7511 0.4873 -2.3100
H 5.4702 0.5377 0.2053
H 1.1566 -0.0126 0.9796
H -2.3109 -0.2041 -0.4016
H -3.3496 0.4042 2.3578
H -2.9771 -1.2479 2.8442
H -3.6596 -0.9250 1.2330

19
C#Cc1cc(NC(C)=O)nc(F)n1 conformer 2, 13.3 kJ/mol
C 1.5419 -1.3690 -4.2527
C 1.3514 -1.1112 -3.0910
C 1.0981 -0.7919 -1.7180
C -0.0785 -0.1678 -1.3514
C -0.2458 0.1142 0.0129
N -1.3988 0.7399 0.4207
C -1.8576 1.1625 1.6757
C -1.0185 0.9269 2.8923
O -2.9376 1.7078 1.7078
N 0.6829 -0.2101 0.9074
C 1.7524 -0.8049 0.4108
F 2.6615 -1.1225 1.3138
N 2.0507 -1.1259 -0.8217
H 1.7244 -1.6026 -5.2725
H -0.8258 0.0899 -2.0856
H -2.0639 0.9619 -0.3039
H -1.5631 1.3289 3.7394
H -0.0493 1.4083 2.7911
H -0.8244 -0.1343 3.0249

19
C#Cc1cc(NC(C)=O)nc(F)n1 conformer 3, 18.7 kJ/mol
C -0.5726 1.8097 3.5760
C -0.1103 1.6567 2.4735
C 0.4205 1.4429 1.1597
C 0.0122 0.3356 0.4279
C 0.5725 0.1873 -0.8434
N 0.3223 -0.8264 -1.7415
C -0.4833 -1.9604 -1.7347
C -1.3362 -2.2639 -0.5375
O -0.4670 -2.6717 -2.7139
N 1.4534 1.0799 -1.3133
C 1.7427 2.0780 -0.5087
F 2.6102 2.9436 -0.9953
N 1.3032 2.3446 0.6998
H -0.9695 1.9599 4.5495
H -0.6979 -0.3467 0.8532
H 0.8456 -0.7272 -2.6006
H -1.8751 -3.1800 -0.7511
H -2.0464 -1.4597 -0.3520
H -0.7243 -2.4021 0.3523

C#Cc1cc(S)nc(C(C)C)n1

| conformer | shape | energy above the lowest (kJ/mol) |
| --- | --- | --- |
| 1 | C4-C5-S6-H15 180°; N7-C8-C9-C10 119° | 0.0 |
| 2 | C4-C5-S6-H15 -180°; N7-C8-C9-C10 61° | 0.1 |
| 3 | C4-C5-S6-H15 0°; N7-C8-C9-C10 -59° | 3.6 |
| 4 | C4-C5-S6-H15 0°; N7-C8-C9-C10 119° | 3.7 |

C#Cc1nc(O)cc(CN)n1

| conformer | shape | energy above the lowest (kJ/mol) |
| --- | --- | --- |
| 1 | N4-C5-O6-H13 0°; C7-C8-C9-N10 136°; C8-C9-N10-H17 -63° | 0.0 |
| 2 | N4-C5-O6-H13 0°; C7-C8-C9-N10 -179°; C8-C9-N10-H17 -57° | 2.8 |
| 3 | N4-C5-O6-H13 0°; C7-C8-C9-N10 73°; C8-C9-N10-H17 66° | 6.6 |
| 4 | N4-C5-O6-H13 0°; C7-C8-C9-N10 65°; C8-C9-N10-H17 174° | 13.5 |
| 5 | N4-C5-O6-H13 -180°; C7-C8-C9-N10 -180°; C8-C9-N10-H17 -57° | 23.4 |

18
C#Cc1nc(O)cc(CN)n1 conformer 1, 0.0 kJ/mol
C 0.8259 -1.1987 -3.6648
C 0.5383 -0.6369 -2.6385
C 0.1867 0.0302 -1.4142
N -0.3987 1.2311 -1.5399
C -0.7228 1.8314 -0.4082
O -1.3165 3.0281 -0.4868
C -0.4807 1.2734 0.8459
C 0.1290 0.0342 0.8555
C 0.4678 -0.6827 2.1402
N 0.1552 -2.1017 2.1549
N 0.4681 -0.6009 -0.2802
H 1.0801 -1.6951 -4.5683
H -1.4026 3.2289 -1.4268
H -0.7631 1.7898 1.7502
H -0.0410 -0.1942 2.9703
H 1.5398 -0.5673 2.3108
H -0.8433 -2.2335 2.0560
H 0.5777 -2.5362 1.3438

18
C#Cc1nc(O)cc(CN)n1 conformer 2, 2.8 kJ/mol
C -3.6586 1.2924 -0.4946
C -2.5376 0.8572 -0.5710
C -1.2003 0.3360 -0.6550
N -0.7850 -0.0475 -1.8666
C 0.4496 -0.5266 -1.9242
O 0.9041 -0.9217 -3.1199
C 1.2745 -0.6324 -0.8119
C 0.7393 -0.2038 0.3923
C 1.5594 -0.2732 1.6662
N 0.9153 0.1744 2.8815
N -0.5038 0.2844 0.4807
H -4.6463 1.6767 -0.4303
H 0.1893 -0.7674 -3.7491
H 2.2754 -1.0279 -0.8956
H 2.4672 0.3125 1.5113
H 1.8872 -1.3058 1.7982
H 0.6040 1.1298 2.7622
H 0.0663 -0.3570 3.0260

18
C#Cc1nc(O)cc(CN)n1 conformer 3, 6.6 kJ/mol
C 1.9865 -3.5996 -0.1161
C 1.2383 -2.6555 -0.1359
C 0.3467 -1.5277 -0.1570
N -0.9617 -1.8008 -0.0780
C -1.7711 -0.7532 -0.0905
O -3.0871 -0.9870 -0.0126
C -1.3146 0.5574 -0.1807
C 0.0558 0.7201 -0.2657
C 0.6739 2.0882 -0.3315
N 0.5721 2.7202 0.9855
N 0.9031 -0.3214 -0.2519
H 2.6463 -4.4310 -0.0980
H -3.1910 -1.9442 0.0460
H -1.9951 1.3939 -0.1717
H 0.1169 2.7014 -1.0397
H 1.6951 1.9727 -0.7000
H 1.1384 2.2081 1.6503
H 0.9474 3.6586 0.9474

18
C#Cc1nc(O)cc(CN)n1 conformer 4, 13.5 kJ/mol
C 3.2373 1.8888 1.9047
C 2.4358 1.2680 1.2536
C 1.4803 0.5273 0.4757
N 1.9699 -0.4665 -0.2775
C 1.0812 -1.1337 -0.9949
O 1.5301 -2.1317 -1.7667
C -0.2779 -0.8395 -0.9828
C -0.6736 0.1990 -0.1576
C -2.1214 0.5882 -0.0458
N -2.8887 -0.5048 0.5540
N 0.2053 0.8970 0.5775
H 3.9406 2.4372 2.4806
H 2.4855 -2.1659 -1.6377
H -0.9698 -1.3997 -1.5933
H -2.4808 0.8864 -1.0379
H -2.1781 1.4524 0.6101
H -3.8415 -0.2066 0.7130
H -2.9343 -1.2958 -0.0750